# Computed reaction enthalpies from bond strengths (gas phase, 298.15 K, bond dissociation enthalpies in kcal/mol, ±0.6 kcal/mol)

OC(=CCl)Cc1ccccc1 + F -> OC(=CCl)Cc1ccc(F)cc1 + [H][H]
Broken: C-H in OC(=CCl)Cc1ccccc1 112.9, F-H in F 136.3
Formed: C-F in OC(=CCl)Cc1ccc(F)cc1 126.5, H-H in [H][H] 104.1
ΔH = 249.2 - 230.6 = 18.6 kcal/mol

CC(=O)OC1CCCC1C(C)C + Cl -> CC(=O)OC1CCCC1C(C)Cl + C
Broken: C-C in CC(=O)OC1CCCC1C(C)C 88.7, Cl-H in Cl 103.0
Formed: C-Cl in CC(=O)OC1CCCC1C(C)Cl 87.3, C-H in C 104.7
ΔH = 191.7 - 192.0 = -0.3 kcal/mol